Proton affinities of C=CC(S)OC(C)=O, computed (gas phase, 298.15 K, machine-learned potential, ±0.5 kcal/mol)

ion formed: atom; proton affinity (kcal/mol)
C=CC(S)OC(C)=[OH+]: O; 197.4
C=CC([SH2+])OC(C)=O: S; 190.7
C=CC(S)[OH+]C(C)=O: O; 179.9